# Proton affinities (calculated, gas phase, 298.15 K, from a machine-learned potential, ±0.5 kcal/mol)

## O=C(O)Nc1ccccc1

| ion formed | atom | proton affinity (kcal/mol) |
| --- | --- | --- |
| OC(=[OH+])Nc1ccccc1 | O | 204.0 |

## O=C(O)Nc1ccco1

| ion formed | atom | proton affinity (kcal/mol) |
| --- | --- | --- |
| OC(=[OH+])Nc1ccco1 | O | 201.2 |
| O=C([OH2+])Nc1ccco1 | O | 172.8 |

## O=C(O)Nc1cccs1

| ion formed | atom | proton affinity (kcal/mol) |
| --- | --- | --- |
| OC(=[OH+])Nc1cccs1 | O | 202.1 |

## O=CN(C(=O)O)C1CC1

| ion formed | atom | proton affinity (kcal/mol) |
| --- | --- | --- |
| O=C(O)N(C=[OH+])C1CC1 | O | 202.6 |
| O=CN(C(O)=[OH+])C1CC1 | O | 201.1 |

## C#CCC(O)C(=O)CO

| ion formed | atom | proton affinity (kcal/mol) |
| --- | --- | --- |
| C#CCC(O)C(=[OH+])CO | O | 197.3 |
| C#CCC([OH2+])C(=O)CO | O | 194.1 |
| C#CCC(O)C(=O)C[OH2+] | O | 191.6 |

## C=CC(O)C(=O)CO

| ion formed | atom | proton affinity (kcal/mol) |
| --- | --- | --- |
| C=CC(O)C(=[OH+])CO | O | 197.7 |
| C=CC([OH2+])C(=O)CO | O | 192.2 |